**Calculated isomers of C6H11ClO2 (gas phase, 298.15 K, machine-learned potential, ±0.4 kcal/mol)**

isomer,relative enthalpy (kcal/mol)
OC(O)(CCCl)C1CC1,24.8
C=CCC(O)(O)CCCl,18.3
C=C(C)CC(O)(O)CCl,16.3
COC(=O)[C@@H](C)CCCl,4.4
COC(=O)CC[C@@H](C)Cl,1.8
CC(=O)OCC[C@@H](C)Cl,0.0